Calculated positions (Å) and forces (kcal/mol/Å, ±0.2), a distorted molecule. Atoms in the order of the SMILES, hydrogens last

O=C(O)C/C=C\c1ccncc1:

Energy above the relaxed shape: 121.5 kcal/mol

21
positions, forces
O 2.262 -1.190 -1.474 17.8 50.3 -138.2
C 2.229 -1.653 -0.447 -17.6 -63.6 216.7
O 3.391 -2.068 0.349 2.2 30.9 -116.6
C 0.921 -1.806 0.467 37.9 69.6 -4.9
C 0.868 -0.614 1.544 55.7 -61.3 -3.8
C 0.153 0.470 1.582 -77.9 -142.5 -270.0
C -0.663 0.789 0.305 -127.5 69.2 137.9
C -2.118 1.434 0.547 205.3 -95.7 166.6
C -2.875 1.741 -0.404 -159.6 92.0 -50.2
N -2.601 1.647 -1.728 22.6 -42.5 4.1
C -1.434 0.993 -1.966 -75.6 81.6 162.0
C -0.468 0.791 -0.962 99.6 -82.9 -131.7
H 4.058 -1.899 -0.455 -28.2 -15.8 67.5
H 0.130 -1.704 -0.262 -11.5 -5.7 7.0
H 0.986 -2.738 0.958 -4.8 -21.6 11.8
H 1.618 -0.548 2.337 0.6 -29.6 -2.3
H 0.286 1.115 2.194 29.8 181.7 175.7
H -2.105 1.436 1.685 -38.5 15.3 -37.7
H -3.903 2.272 -0.020 51.5 -29.0 -37.7
H -1.358 0.949 -2.904 43.8 -25.2 -166.2
H 0.485 0.293 -1.362 -25.8 24.5 10.0